Bond dissociation enthalpies (calculated, gas phase, 298.15 K, from a machine-learned potential, ±2 kJ/mol)

CC#CCc1ccccc1

| bond | radicals formed | bond dissociation enthalpy (kJ/mol) |
| --- | --- | --- |
| C-H | CC#C[CH]c1ccccc1 + hydrogen atom ([H]) | 327.5 |
| C-C | [CH2]C#CC + phenyl radical ([c]1ccccc1) | 376.6 |
| C-H | [CH2]C#CCc1ccccc1 + hydrogen atom ([H]) | 378.0 |
| C-C | [C]#CC + benzyl radical ([CH2]c1ccccc1) | 463.8 |
| C-H | CC#CCc1c[c]ccc1 + hydrogen atom ([H]) | 470.9 |
| C-H | CC#CCc1[c]cccc1 + hydrogen atom ([H]) | 471.9 |
| C-H | CC#CCc1cc[c]cc1 + hydrogen atom ([H]) | 472.3 |
| C-C | methyl radical ([CH3]) + [C]#CCc1ccccc1 | 523.2 |

CC1N(C=Cc2ccoc2)CNCC1(O)CN

| bond | radicals formed | bond dissociation enthalpy (kJ/mol) |
| --- | --- | --- |
| C-C | methyl radical ([CH3]) + NCC1(O)[CH]N(C=Cc2ccoc2)CNC1 | 323.7 |
| C-C | CC1[C](O)CNCN1C=Cc1ccoc1 + [CH2]N | 341.7 |
| C-N | [CH2]C1(O)CNCN(C=Cc2ccoc2)C1C + amino radical ([NH2]) | 354.7 |
| C-H | C[C]1N(C=Cc2ccoc2)CNCC1(O)CN + hydrogen atom ([H]) | 369.8 |
| C-H | CC1N(C=Cc2ccoc2)[CH]NCC1(O)CN + hydrogen atom ([H]) | 371.7 |
| C-H | CC1N(C=Cc2ccoc2)CNCC1(O)[CH]N + hydrogen atom ([H]) | 383.4 |
| C-H | CC1N(C=Cc2ccoc2)CN[CH]C1(O)CN + hydrogen atom ([H]) | 390.8 |
| C-N | CC1[N]CNCC1(O)CN + [CH]=Cc1ccoc1 | 395.8 |
| N-H | CC1N(C=Cc2ccoc2)C[N]CC1(O)CN + hydrogen atom ([H]) | 402.8 |
| C-O | CC1[C](CN)CNCN1C=Cc1ccoc1 + hydroxyl radical ([OH]) | 409.9 |
| N-H | CC1N(C=Cc2ccoc2)CNCC1(O)C[NH] + hydrogen atom ([H]) | 410.4 |
| C-H | [CH2]C1N(C=Cc2ccoc2)CNCC1(O)CN + hydrogen atom ([H]) | 413.4 |
| O-H | CC1N(C=Cc2ccoc2)CNCC1([O])CN + hydrogen atom ([H]) | 427.4 |
| C-H | CC1N([C]=Cc2ccoc2)CNCC1(O)CN + hydrogen atom ([H]) | 429.2 |
| C-H | CC1N(C=[C]c2ccoc2)CNCC1(O)CN + hydrogen atom ([H]) | 436.7 |
| C-H | CC1N(C=Cc2c[c]oc2)CNCC1(O)CN + hydrogen atom ([H]) | 491.9 |
| C-H | CC1N(C=Cc2[c]coc2)CNCC1(O)CN + hydrogen atom ([H]) | 498.7 |
| C-H | CC1N(C=Cc2[c]occ2)CNCC1(O)CN + hydrogen atom ([H]) | 500.6 |
| C-C | [CH]=CN1CNCC(O)(CN)C1C + [c]1ccoc1 | 513.5 |

SCC1CC1

| bond | radicals formed | bond dissociation enthalpy (kJ/mol) |
| --- | --- | --- |
| C-S | sulfanyl radical ([SH]) + [CH2]C1CC1 | 302.6 |
| S-H | [S]CC1CC1 + hydrogen atom ([H]) | 365.4 |
| C-C | [CH2]S + [CH]1CC1 | 388.3 |
| C-H | S[CH]C1CC1 + hydrogen atom ([H]) | 390.2 |
| C-H | SC[C]1CC1 + hydrogen atom ([H]) | 441.5 |
| C-H | SCC1[CH]C1 + hydrogen atom ([H]) | 455.7 |

CC(=O)NC1CCC(C)C1

| bond | radicals formed | bond dissociation enthalpy (kJ/mol) |
| --- | --- | --- |
| C-C | CC(=O)NC1C[CH]CC1 + methyl radical ([CH3]) | 360.1 |
| C-C | methyl radical ([CH3]) + CC1CCC(N[C]=O)C1 | 367.8 |
| C-H | CC(=O)N[C]1CCC(C)C1 + hydrogen atom ([H]) | 384.2 |
| C-N | CC([NH])=O + CC1C[CH]CC1 | 389.6 |
| C-H | C[C]1CCC(NC(C)=O)C1 + hydrogen atom ([H]) | 396.4 |
| C-N | acetyl radical (C[C]=O) + CC1CCC([NH])C1 | 403.5 |
| C-H | CC(=O)NC1[CH]CC(C)C1 + hydrogen atom ([H]) | 403.6 |
| C-H | CC(=O)NC1C[CH]C(C)C1 + hydrogen atom ([H]) | 404.1 |
| C-H | CC(=O)NC1[CH]C(C)CC1 + hydrogen atom ([H]) | 405.5 |
| C-H | [CH2]C(=O)NC1CCC(C)C1 + hydrogen atom ([H]) | 411.9 |
| C-H | [CH2]C1CCC(NC(C)=O)C1 + hydrogen atom ([H]) | 424.8 |
| N-H | CC(=O)[N]C1CCC(C)C1 + hydrogen atom ([H]) | 444.5 |

Cc1cc(Cc2ccccc2)cc(C(N)=O)c1

| bond | radicals formed | bond dissociation enthalpy (kJ/mol) |
| --- | --- | --- |
| C-H | Cc1cc([CH]c2ccccc2)cc(C(N)=O)c1 + hydrogen atom ([H]) | 349.5 |
| C-H | [CH2]c1cc(Cc2ccccc2)cc(C(N)=O)c1 + hydrogen atom ([H]) | 375.4 |
| C-C | [CH2]c1cc(C)cc(C(N)=O)c1 + phenyl radical ([c]1ccccc1) | 380.9 |
| C-C | Cc1c[c]cc(C(N)=O)c1 + benzyl radical ([CH2]c1ccccc1) | 381.7 |
| C-N | Cc1cc([C]=O)cc(Cc2ccccc2)c1 + amino radical ([NH2]) | 410.5 |
| C-C | Cc1c[c]cc(Cc2ccccc2)c1 + N[C]=O | 422.3 |
| C-C | methyl radical ([CH3]) + NC(=O)c1c[c]cc(Cc2ccccc2)c1 | 432.8 |
| N-H | Cc1cc(Cc2ccccc2)cc(C([NH])=O)c1 + hydrogen atom ([H]) | 462.8 |
| C-H | Cc1[c]c(C(N)=O)cc(Cc2ccccc2)c1 + hydrogen atom ([H]) | 465.0 |
| C-H | Cc1cc(Cc2ccccc2)[c]c(C(N)=O)c1 + hydrogen atom ([H]) | 466.4 |
| C-H | Cc1[c]c(Cc2ccccc2)cc(C(N)=O)c1 + hydrogen atom ([H]) | 470.5 |
| C-H | Cc1cc(Cc2c[c]ccc2)cc(C(N)=O)c1 + hydrogen atom ([H]) | 470.8 |
| C-H | Cc1cc(Cc2[c]cccc2)cc(C(N)=O)c1 + hydrogen atom ([H]) | 471.3 |
| C-H | Cc1cc(Cc2cc[c]cc2)cc(C(N)=O)c1 + hydrogen atom ([H]) | 472.3 |

CCC(O)(c1ccccc1)c1ccccc1C(=O)OC

| bond | radicals formed | bond dissociation enthalpy (kJ/mol) |
| --- | --- | --- |
| C-C | ethyl radical ([CH2]C) + COC(=O)c1ccccc1[C](O)c1ccccc1 | 288.5 |
| C-O | CC[C](c1ccccc1)c1ccccc1C(=O)OC + hydroxyl radical ([OH]) | 347.1 |
| C-C | CC[C](O)c1ccccc1C(=O)OC + phenyl radical ([c]1ccccc1) | 351.2 |
| C-C | CC[C](O)c1ccccc1 + COC(=O)c1[c]cccc1 | 364.1 |
| C-O | CCC(O)(c1ccccc1)c1ccccc1C([O])=O + methyl radical ([CH3]) | 374.4 |
| C-C | methyl radical ([CH3]) + [CH2]C(O)(c1ccccc1)c1ccccc1C(=O)OC | 378.4 |
| C-H | C[CH]C(O)(c1ccccc1)c1ccccc1C(=O)OC + hydrogen atom ([H]) | 415.0 |
| C-H | [CH2]OC(=O)c1ccccc1C(O)(CC)c1ccccc1 + hydrogen atom ([H]) | 418.7 |
| C-H | [CH2]CC(O)(c1ccccc1)c1ccccc1C(=O)OC + hydrogen atom ([H]) | 423.7 |
| C-O | CCC(O)(c1ccccc1)c1ccccc1[C]=O + methoxy radical (C[O]) | 423.8 |
| C-C | CCC(O)(c1[c]cccc1)c1ccccc1 + CO[C]=O | 446.9 |
| O-H | CCC([O])(c1ccccc1)c1ccccc1C(=O)OC + hydrogen atom ([H]) | 457.2 |
| C-H | CCC(O)(c1ccccc1)c1[c]cccc1C(=O)OC + hydrogen atom ([H]) | 464.8 |
| C-H | CCC(O)(c1c[c]ccc1)c1ccccc1C(=O)OC + hydrogen atom ([H]) | 470.0 |
| C-H | CCC(O)(c1[c]cccc1)c1ccccc1C(=O)OC + hydrogen atom ([H]) | 470.0 |
| C-H | CCC(O)(c1ccccc1)c1c[c]ccc1C(=O)OC + hydrogen atom ([H]) | 471.0 |
| C-H | CCC(O)(c1cc[c]cc1)c1ccccc1C(=O)OC + hydrogen atom ([H]) | 471.9 |
| C-H | CCC(O)(c1ccccc1)c1ccc[c]c1C(=O)OC + hydrogen atom ([H]) | 473.6 |
| C-H | CCC(O)(c1ccccc1)c1cc[c]cc1C(=O)OC + hydrogen atom ([H]) | 473.8 |